**Isomers, calculated (gas phase, 298.15 K, machine-learned potential, ±0.01 eV)**

C14H24N2S2

{"isomer": "C(=N/[C@H]1CCCNC1)/[C@@H]1C[C@H]2SCCC[C@H]2CS1", "enthalpy_above_the_lowest_of_these_ev": 0.000}
{"isomer": "C(=N/[C@H]1CCCNC1)/[C@@H]1C[C@@H]2SCCC[C@H]2CS1", "enthalpy_above_the_lowest_of_these_ev": 0.187}
{"isomer": "C(=N/[C@H]1CCCNC1)/[C@@H]1C[C@H]2SCCC[C@@H]2CS1", "enthalpy_above_the_lowest_of_these_ev": 0.213}
{"isomer": "C(=N/[C@H]1CCCNC1)/[C@H]1C[C@@H]2SCCC[C@H]2CS1", "enthalpy_above_the_lowest_of_these_ev": 0.231}

C9H17NO2

{"isomer": "CC[C@H]1CC[C@H](NC(C)=O)OC1", "enthalpy_above_the_lowest_of_these_ev": 0.000}
{"isomer": "CC[C@H]1CC[C@@H](NC(C)=O)OC1", "enthalpy_above_the_lowest_of_these_ev": 0.046}

C7H14N2OS2

{"isomer": "C[C@H]1SC[C@H](/C=N/O)[C@@H](N)[C@H]1S", "enthalpy_above_the_lowest_of_these_ev": 0.000}
{"isomer": "C[C@H]1SC[C@H](/C=N\\O)[C@@H](N)[C@@H]1S", "enthalpy_above_the_lowest_of_these_ev": 0.024}
{"isomer": "C[C@H]1SC[C@@H](/C=N/O)[C@H](N)[C@@H]1S", "enthalpy_above_the_lowest_of_these_ev": 0.044}
{"isomer": "C[C@H]1SC[C@H](/C=N\\O)[C@H](N)[C@@H]1S", "enthalpy_above_the_lowest_of_these_ev": 0.142}